## Computed bond lengths and angles (isolated molecules, atoms numbered as in the SMILES, hydrogens last)

### NC/C(=N\O)c1ccc([N+](=O)[O-])cc1

bond: length (Å)
N1-C2: 1.465
C2-C3: 1.505
C3=N4: 1.283
N4-O5: 1.401
C3-C6: 1.477
C6:C7: 1.397
C7:C8: 1.388
C8:C9: 1.385
C9-N10: 1.468
N10=O11: 1.222
N10-O12: 1.222
C9:C13: 1.387
C13:C14: 1.385
C14:C6: 1.398
N1-H15: 1.012
N1-H16: 1.012
C2-H17: 1.088
C2-H18: 1.092
O5-H19: 0.960
C7-H20: 1.081
C8-H21: 1.078
C13-H22: 1.078
C14-H23: 1.079

angle: value (degrees)
N1-C2-C3: 109.2
C2-C3-N4: 123.2
C2-C3-C6: 120.7
N4-C3-C6: 116.0
C3-N4-O5: 111.5
C3-C6-C7: 119.6
C3-C6-C14: 120.8
C7-C6-C14: 119.6
C6-C7-C8: 120.5
C7-C8-C9: 118.5
C8-C9-N10: 118.8
C8-C9-C13: 122.4
N10-C9-C13: 118.8
C9-N10-O11: 117.6

### NC/C(=N/O)c1ccccc1

bond: length (Å)
N1-C2: 1.458
C2-C3: 1.509
C3=N4: 1.282
N4-O5: 1.404
C3-C6: 1.482
C6:C7: 1.397
C7:C8: 1.390
C8:C9: 1.389
C9:C10: 1.391
C10:C11: 1.389
C11:C6: 1.397
N1-H12: 1.012
N1-H13: 1.012
C2-H14: 1.088
C2-H15: 1.090
O5-H16: 0.960
C7-H17: 1.081
C8-H18: 1.081
C9-H19: 1.081
C10-H20: 1.081
C11-H21: 1.079

angle: value (degrees)
N1-C2-C3: 114.5
C2-C3-N4: 114.9
C2-C3-C6: 118.5
N4-C3-C6: 126.5
C3-N4-O5: 113.0
C3-C6-C7: 119.4
C3-C6-C11: 121.6
C7-C6-C11: 119.0
C6-C7-C8: 120.6
C7-C8-C9: 120.0
C8-C9-C10: 119.7
C9-C10-C11: 120.3
C10-C11-C6: 120.3

### NC/C(CB(O)O)=N/O

bond: length (Å)
N1-C2: 1.459
C2-C3: 1.505
C3-C4: 1.497
C4-B5: 1.587
B5-O6: 1.362
B5-O7: 1.357
C3=N8: 1.279
N8-O9: 1.427
N1-H10: 1.012
N1-H11: 1.012
C2-H12: 1.088
C2-H13: 1.091
C4-H14: 1.092
C4-H15: 1.089
O6-H16: 0.960
O7-H17: 0.965
O9-H18: 0.960

angle: value (degrees)
N1-C2-C3: 113.6
C2-C3-C4: 118.7
C2-C3-N8: 115.7
C4-C3-N8: 125.4
C3-C4-B5: 111.7
C4-B5-O6: 118.5
C4-B5-O7: 122.0
O6-B5-O7: 119.5
C3-N8-O9: 111.0

### NC/C(CC(=O)O)=N/O

bond: length (Å)
N1-C2: 1.472
C2-C3: 1.500
C3-C4: 1.503
C4-C5: 1.529
C5=O6: 1.199
C5-O7: 1.337
C3=N8: 1.279
N8-O9: 1.394
N1-H10: 1.011
N1-H11: 1.012
C2-H12: 1.089
C2-H13: 1.090
C4-H14: 1.085
C4-H15: 1.092
O7-H16: 0.985
O9-H17: 0.960

angle: value (degrees)
N1-C2-C3: 108.9
C2-C3-C4: 120.0
C2-C3-N8: 115.5
C4-C3-N8: 124.5
C3-C4-C5: 115.1
C4-C5-O6: 122.4
C4-C5-O7: 115.8
O6-C5-O7: 121.8
C3-N8-O9: 111.5

### NC/C(CC(F)F)=N/O

bond: length (Å)
N1-C2: 1.462
C2-C3: 1.499
C3-C4: 1.500
C4-C5: 1.507
C5-F6: 1.365
C5-F7: 1.358
C3=N8: 1.278
N8-O9: 1.407
N1-H10: 1.010
N1-H11: 1.011
C2-H12: 1.091
C2-H13: 1.092
C4-H14: 1.088
C4-H15: 1.088
C5-H16: 1.087
O9-H17: 0.959

angle: value (degrees)
N1-C2-C3: 109.3
C2-C3-C4: 119.3
C2-C3-N8: 116.3
C4-C3-N8: 124.4
C3-C4-C5: 111.1
C4-C5-F6: 109.7
C4-C5-F7: 109.6
F6-C5-F7: 106.8
C3-N8-O9: 111.3

### NC/C(CCC(=O)O)=N\O

bond: length (Å)
N1-C2: 1.472
C2-C3: 1.505
C3-C4: 1.496
C4-C5: 1.537
C5-C6: 1.518
C6=O7: 1.202
C6-O8: 1.337
C3=N9: 1.278
N9-O10: 1.410
N1-H11: 1.012
N1-H12: 1.014
C2-H13: 1.089
C2-H14: 1.091
C4-H15: 1.092
C4-H16: 1.088
C5-H17: 1.087
C5-H18: 1.091
O8-H19: 0.984
O10-H20: 0.960

angle: value (degrees)
N1-C2-C3: 108.5
C2-C3-C4: 119.7
C2-C3-N9: 122.9
C4-C3-N9: 117.2
C3-C4-C5: 112.5
C4-C5-C6: 112.2
C5-C6-O7: 122.2
C5-C6-O8: 116.5
O7-C6-O8: 121.3
C3-N9-O10: 111.0